Geometry of CN(C)[C@@H]1C[C@@H]1NC(=O)N[C@H]1CCC[C@H]2NCC[C@H](Br)[C@H]12, C15H27BrN4O, computed (isolated molecules, Å, at the energy minimum)

Rotational constants (GHz): 0.409, 0.126, 0.113

48
CN(C)[C@@H]1C[C@@H]1NC(=O)N[C@H]1CCC[C@H]2NCC[C@H](Br)[C@H]12 C15H27BrN4O
H 1.921 -4.180 -3.171
H 3.007 -5.366 -2.421
H -1.964 0.651 0.597
H -2.561 3.146 0.396
H -2.989 1.910 2.609
H -0.593 3.814 2.614
H -0.918 -4.865 -1.403
C -1.971 2.179 2.906
H -0.322 -4.142 0.951
H 3.598 -3.740 -2.816
H -0.006 1.301 2.830
C -1.132 4.668 -1.274
H -0.196 3.571 -2.884
O -1.624 -1.727 0.784
N 2.327 -3.793 -1.161
H -2.139 4.469 -1.664
H 1.318 -2.001 -0.210
Br -2.136 1.544 -2.045
C 3.408 -3.929 -0.194
H 0.252 1.502 -1.517
N -0.061 -0.080 0.499
H -1.971 2.267 3.993
H 3.701 -4.979 -0.050
C -1.015 1.077 2.467
H -0.169 -3.311 -2.017
C -0.175 -4.093 -1.272
H 3.089 -3.527 0.766
H 0.838 3.872 -1.480
H 1.295 -5.513 -0.396
C -0.488 2.239 -1.218
H -2.285 4.293 2.562
C -0.176 3.609 -1.795
C 1.156 -4.471 -0.683
C -1.550 3.404 0.753
N 0.546 -2.304 0.368
H -1.658 5.419 0.546
C -1.584 3.507 2.269
C -0.606 2.289 0.301
C -0.978 0.956 0.946
C -0.474 -1.397 0.566
H 4.279 -3.374 -0.539
H -0.822 5.650 -1.630
H 0.396 2.575 0.654
H 0.909 0.071 0.730
N -1.087 4.666 0.184
C 2.735 -4.302 -2.461
C 0.185 -3.666 0.126
H -1.310 0.113 2.884